**Calculated reaction enthalpies from bond strengths (isolated molecules, 298.15 K, bond dissociation enthalpies in kJ/mol, machine-learned potential, ±2 kJ/mol)**

C#Cc1cc(O)cc([N+](=O)[O-])c1 + N → C#CN + O=[N+]([O-])c1cccc(O)c1
Broken: C-C in C#Cc1cc(O)cc([N+](=O)[O-])c1 583.0, N-H in N 448.6
Formed: C-N in C#CN 505.5, C-H in O=[N+]([O-])c1cccc(O)c1 475.1
ΔH = 1031.6 - 980.6 = 51.0 kJ/mol